# Conformers, computed (gas phase, atoms numbered as in the SMILES, hydrogens last, ±0.004 eV)

## ON[C@H]1CC[C@H](O)NC1

conformer: shape | relative energy (eV)
1: H10-O1-N2-C3 127°; O1-N2-C3-C4 166°; C5-C6-O7-H18 -68°; N2 on C3 equatorial; O7 on C6 equatorial | 0.000
2: H10-O1-N2-C3 124°; O1-N2-C3-C4 57°; C5-C6-O7-H18 -66°; N2 on C3 equatorial; O7 on C6 equatorial | 0.037
3: H10-O1-N2-C3 125°; O1-N2-C3-C4 -70°; C5-C6-O7-H18 -68°; N2 on C3 equatorial; O7 on C6 equatorial | 0.044
4: H10-O1-N2-C3 125°; O1-N2-C3-C4 57°; C5-C6-O7-H18 -173°; N2 on C3 equatorial; O7 on C6 equatorial | 0.051
5: H10-O1-N2-C3 124°; O1-N2-C3-C4 57°; C5-C6-O7-H18 70°; N2 on C3 equatorial; O7 on C6 equatorial | 0.160

## ON[C@H]1CC[C@@H](O)NC1

1: H10-O1-N2-C3 -125°; O1-N2-C3-C4 69°; C5-C6-O7-H18 172°; N2 on C3 axial; O7 on C6 equatorial | 0.000
2: H10-O1-N2-C3 127°; O1-N2-C3-C4 166°; C5-C6-O7-H18 168°; N2 on C3 equatorial; O7 on C6 axial | 0.005
3: H10-O1-N2-C3 -124°; O1-N2-C3-C4 -175°; C5-C6-O7-H18 174°; N2 on C3 axial; O7 on C6 equatorial | 0.033
4: H10-O1-N2-C3 126°; O1-N2-C3-C4 57°; C5-C6-O7-H18 170°; N2 on C3 equatorial; O7 on C6 axial | 0.041
5: H10-O1-N2-C3 122°; O1-N2-C3-C4 -70°; C5-C6-O7-H18 169°; N2 on C3 equatorial; O7 on C6 axial | 0.068

## COc1ccc(OC)o1

1: C1-O2-C3-C4 1°; C5-C6-O7-C8 0° | 0.000
2: C1-O2-C3-C4 0°; C5-C6-O7-C8 180° | 0.076
3: C1-O2-C3-C4 179°; C5-C6-O7-C8 -178° | 0.180

## CC(C)(C)c1nc(O)c[nH]1

1: C1-C2-C5-N6 -120°; N6-C7-O8-H20 1° | 0.000
2: C1-C2-C5-N6 0°; N6-C7-O8-H20 -180° | 0.150

## O=Cc1cc(N(CCl)c2nnns2)c2ccc(CO)cc2c1

1: O1-C2-C3-C4 1°; C4-C5-N6-C7 -77°; C5-N6-C7-Cl8 -81°; C5-N6-C9-N10 172°; C16-C17-C18-O19 -50° | 0.000
2: O1-C2-C3-C4 -2°; C4-C5-N6-C7 -94°; C5-N6-C7-Cl8 76°; C5-N6-C9-N10 -171°; C16-C17-C18-O19 51° | 0.006
3: O1-C2-C3-C4 -1°; C4-C5-N6-C7 -93°; C5-N6-C7-Cl8 76°; C5-N6-C9-N10 -172°; C16-C17-C18-O19 -165° | 0.011
4: O1-C2-C3-C4 0°; C4-C5-N6-C7 76°; C5-N6-C7-Cl8 -82°; C5-N6-C9-N10 177°; C16-C17-C18-O19 177° | 0.011
5: O1-C2-C3-C4 180°; C4-C5-N6-C7 91°; C5-N6-C7-Cl8 -76°; C5-N6-C9-N10 172°; C16-C17-C18-O19 39° | 0.052

## CC(=O)[C@H](O)/C=C\C(=O)C1CCC1

1: C1-C2-C4-O5 -176°; C2-C4-O5-H18 -1°; C2-C4-C6-C7 -100°; C6-C7-C8-O9 20°; C7-C8-C10-C11 -175°; hydrogen bond O5-H···O3 1.94 Å | 0.000
2: C1-C2-C4-O5 -176°; C2-C4-O5-H18 -1°; C2-C4-C6-C7 -99°; C6-C7-C8-O9 17°; C7-C8-C10-C11 174°; hydrogen bond O5-H···O3 1.94 Å | 0.001
3: C1-C2-C4-O5 -178°; C2-C4-O5-H18 0°; C2-C4-C6-C7 -99°; C6-C7-C8-O9 18°; C7-C8-C10-C11 -178°; hydrogen bond O5-H···O3 1.94 Å | 0.010
4: C1-C2-C4-O5 -25°; C2-C4-O5-H18 167°; C2-C4-C6-C7 -175°; C6-C7-C8-O9 -13°; C7-C8-C10-C11 84°; hydrogen bond O5-H···O9 1.86 Å | 0.071
5: C1-C2-C4-O5 -26°; C2-C4-O5-H18 -65°; C2-C4-C6-C7 58°; C6-C7-C8-O9 28°; C7-C8-C10-C11 171°; hydrogen bond O5-H···O9 1.93 Å | 0.078